Enthalpies of homolysis (calculated, gas phase, 298.15 K, some bonds left out, ±2 kJ/mol)

**C=Cc1cc2ccc(CC)cc2o1**

bond	radicals formed	enthalpy of homolysis (kJ/mol)
C-C	vinyl radical ([CH]=C) + CCc1ccc2c[c]oc2c1	529
C-H	C=Cc1[c]c2ccc(CC)cc2o1 + hydrogen atom ([H])	502
C-H	C=Cc1cc2ccc(CC)[c]c2o1 + hydrogen atom ([H])	481
C-H	C=Cc1cc2[c]cc(CC)cc2o1 + hydrogen atom ([H])	474
C-H	C=Cc1cc2c[c]c(CC)cc2o1 + hydrogen atom ([H])	473
C-H	[CH]=Cc1cc2ccc(CC)cc2o1 + hydrogen atom ([H])	472
C-H	C=[C]c1cc2ccc(CC)cc2o1 + hydrogen atom ([H])	434
C-C	C=Cc1cc2cc[c]cc2o1 + ethyl radical ([CH2]C)	428
C-H	[CH2]Cc1ccc2cc(C=C)oc2c1 + hydrogen atom ([H])	425
C-H	C=Cc1cc2ccc([CH]C)cc2o1 + hydrogen atom ([H])	359
C-C	[CH2]c1ccc2cc(C=C)oc2c1 + methyl radical ([CH3])	318

**C=CN(C)CC(F)(F)F**

bond	radicals formed	enthalpy of homolysis (kJ/mol)
C-F	C=CN(C)C[C](F)F + fluorine atom ([F])	531
C-H	[CH]=CN(C)CC(F)(F)F + hydrogen atom ([H])	473
C-H	C=[C]N(C)CC(F)(F)F + hydrogen atom ([H])	451
C-N	vinyl radical ([CH]=C) + C[N]CC(F)(F)F	402
C-H	[CH2]N(C=C)CC(F)(F)F + hydrogen atom ([H])	388
C-H	C=CN(C)[CH]C(F)(F)F + hydrogen atom ([H])	383
C-C	[CH2]N(C)C=C + F[C](F)F	375
C-N	C=C[N]C + [CH2]C(F)(F)F	298
C-N	C=C[N]CC(F)(F)F + methyl radical ([CH3])	292

**O=CC1CCC(O)CC1CO**

bond	radicals formed	enthalpy of homolysis (kJ/mol)
O-H	[O]C1CCC(C=O)C(CO)C1 + hydrogen atom ([H])	446
O-H	[O]CC1CC(O)CCC1C=O + hydrogen atom ([H])	439
C-H	O=CC1CCC(O)[CH]C1CO + hydrogen atom ([H])	424
C-H	O=CC1C[CH]C(O)CC1CO + hydrogen atom ([H])	421
C-H	O=CC1[CH]CC(O)CC1CO + hydrogen atom ([H])	418
C-H	O=CC1CCC(O)C[C]1CO + hydrogen atom ([H])	413
C-O	O=CC1CC[CH]CC1CO + hydroxyl radical ([OH])	401
C-O	[CH2]C1CC(O)CCC1C=O + hydroxyl radical ([OH])	400
C-H	O=CC1CC[C](O)CC1CO + hydrogen atom ([H])	397
C-H	O=CC1CCC(O)CC1[CH]O + hydrogen atom ([H])	390
C-H	O=[C]C1CCC(O)CC1CO + hydrogen atom ([H])	376
C-H	O=C[C]1CCC(O)CC1CO + hydrogen atom ([H])	363
C-C	O=CC1[CH]CC(O)CC1 + [CH2]O	362
C-C	formyl radical ([CH]=O) + OCC1[CH]CCC(O)C1	347

**COC(=O)c1cccc(C(F)(F)F)c1**

bond	radicals formed	enthalpy of homolysis (kJ/mol)
C-F	COC(=O)c1cccc([C](F)F)c1 + fluorine atom ([F])	499
C-H	COC(=O)c1[c]c(C(F)(F)F)ccc1 + hydrogen atom ([H])	482
C-H	COC(=O)c1[c]ccc(C(F)(F)F)c1 + hydrogen atom ([H])	478
C-H	COC(=O)c1cc[c]c(C(F)(F)F)c1 + hydrogen atom ([H])	478
C-H	COC(=O)c1c[c]cc(C(F)(F)F)c1 + hydrogen atom ([H])	476
C-C	COC(=O)c1c[c]ccc1 + F[C](F)F	461
C-C	CO[C]=O + FC(F)(F)c1c[c]ccc1	451
C-O	methoxy radical (C[O]) + O=[C]c1cccc(C(F)(F)F)c1	424
C-H	[CH2]OC(=O)c1cccc(C(F)(F)F)c1 + hydrogen atom ([H])	416
C-O	methyl radical ([CH3]) + [O]C(=O)c1cccc(C(F)(F)F)c1	371

**CC(=O)NCNC(=O)c1cccc(N)c1**

bond	radicals formed	enthalpy of homolysis (kJ/mol)
C-H	CC(=O)NCNC(=O)c1cc[c]c(N)c1 + hydrogen atom ([H])	473
C-H	CC(=O)NCNC(=O)c1c[c]cc(N)c1 + hydrogen atom ([H])	472
C-H	CC(=O)NCNC(=O)c1[c]c(N)ccc1 + hydrogen atom ([H])	469
C-H	CC(=O)NCNC(=O)c1[c]ccc(N)c1 + hydrogen atom ([H])	469
N-H	CC(=O)[N]CNC(=O)c1cccc(N)c1 + hydrogen atom ([H])	460
N-H	CC(=O)NC[N]C(=O)c1cccc(N)c1 + hydrogen atom ([H])	458
C-N	CC(=O)NCNC(=O)c1c[c]ccc1 + amino radical ([NH2])	437
C-C	CC(=O)NCN[C]=O + Nc1c[c]ccc1	429
C-N	CC(=O)NC[NH] + Nc1cccc([C]=O)c1	414
C-N	acetyl radical (C[C]=O) + [NH]CNC(=O)c1cccc(N)c1	413
C-H	[CH2]C(=O)NCNC(=O)c1cccc(N)c1 + hydrogen atom ([H])	412
C-N	CC([NH])=O + [CH2]NC(=O)c1cccc(N)c1	389
C-N	[CH2]NC(C)=O + [NH]C(=O)c1cccc(N)c1	387
N-H	CC(=O)NCNC(=O)c1cccc([NH])c1 + hydrogen atom ([H])	384
C-H	CC(=O)N[CH]NC(=O)c1cccc(N)c1 + hydrogen atom ([H])	382
C-C	methyl radical ([CH3]) + Nc1cccc(C(=O)NCN[C]=O)c1	372

**CC(=O)C(F)(F)c1nnno1**

bond	radicals formed	enthalpy of homolysis (kJ/mol)
C-F	CC(=O)[C](F)c1nnno1 + fluorine atom ([F])	421
C-H	[CH2]C(=O)C(F)(F)c1nnno1 + hydrogen atom ([H])	402
C-C	methyl radical ([CH3]) + O=[C]C(F)(F)c1nnno1	375
C-C	acetyl radical (C[C]=O) + F[C](F)c1nnno1	318